## Enthalpies of isomers, calculated (gas phase, 298.15 K, from a machine-learned potential, ±1 kJ/mol)

### C9H16S2

isomer: relative enthalpy (kJ/mol)
C1CC[C@@H]2SCSCC[C@@H]2C1: 0
C1CC[C@@H]2SCSCC[C@H]2C1: 1

### C17H19ClN4

Cl[C@@H]1CNC[C@@]2(/C=N/c3ccc4ccncc4c3)NCC[C@@H]12: 0
Cl[C@@H]1CNC[C@]2(/C=N/c3ccc4ccncc4c3)NCC[C@@H]12: 9
Cl[C@@H]1CNC[C@@]2(/C=N/c3ccc4ccncc4c3)NCC[C@H]12: 15
Cl[C@@H]1CNC[C@@]2(/C=N\c3ccc4ccncc4c3)NCC[C@@H]12: 19

### C7H10O3S

C[S@@](=O)/C(=C/C(=O)O)C1CC1: 0
C[S@@](=O)/C(=C\C(=O)O)C1CC1: 0

### C8H13BF2N2O5

C=C/C(=N/O)[C@@]1(B(O)O)CO[C@@](NO)(C(F)F)C1: 0
C=C/C(=N\O)[C@@]1(B(O)O)CO[C@](NO)(C(F)F)C1: 10
C=C/C(=N\O)[C@@]1(B(O)O)CO[C@@](NO)(C(F)F)C1: 10
C=C/C(=N/O)[C@@]1(B(O)O)CO[C@](NO)(C(F)F)C1: 15

### C8H19F2N5OS

CN[C@@]1(C(F)F)CCN[C@@](NN)([C@@H](N)SC)O1: 0
CN[C@@]1(C(F)F)CCN[C@@](NN)([C@H](N)SC)O1: 0
CN[C@@]1(C(F)F)CCN[C@](NN)([C@@H](N)SC)O1: 1

### C12H14FN7O3S

O=C(NNc1csc(/N=C/[C@H]2C[C@@H](NO)C2)c1F)Nc1conn1: 0
O=C(NNc1csc(/N=C\[C@H]2C[C@H](NO)C2)c1F)Nc1conn1: 3
O=C(NNc1csc(/N=C/[C@H]2C[C@H](NO)C2)c1F)Nc1conn1: 8
O=C(NNc1csc(/N=C\[C@H]2C[C@@H](NO)C2)c1F)Nc1conn1: 15

### C7H12N2O

CN[C@@H]1CC[C@H](C#N)OC1: 0
CN[C@@H]1CC[C@@H](C#N)OC1: 3

### C7H11FO2

CO[C@@H]1CCC(=O)[C@@H](F)C1: 0
CO[C@@H]1CCC(=O)[C@H](F)C1: 6